Bond lengths and angles of C[Si](C)(C)[C@@H](O)/C=C\C(=O)c1ccncc1 (calculated, gas phase, atoms numbered as in the SMILES, hydrogens last):

bond: length (Å)
- C1-Si2: 1.862
- Si2-C3: 1.865
- Si2-C4: 1.862
- Si2-C5: 1.919
- C5-O6: 1.438
- C5-C7: 1.481
- C7=C8: 1.348
- C8-C9: 1.470
- C9=O10: 1.222
- C9-C11: 1.501
- C11:C12: 1.393
- C12:C13: 1.387
- C13:N14: 1.338
- N14:C15: 1.333
- C15:C16: 1.391
- C16:C11: 1.392
- C1-H17: 1.090
- C1-H18: 1.091
- C1-H19: 1.091
- C3-H20: 1.090
- C3-H21: 1.091
- C3-H22: 1.091
- C4-H23: 1.091
- C4-H24: 1.089
- C4-H25: 1.091
- C5-H26: 1.091
- O6-H27: 0.959
- C7-H28: 1.086
- C8-H29: 1.080
- C12-H30: 1.080
- C13-H31: 1.082
- C15-H32: 1.082
- C16-H33: 1.080

angle: value (degrees)
- C1-Si2-C3: 110.9
- C1-Si2-C4: 111.2
- C1-Si2-C5: 106.5
- C3-Si2-C4: 110.7
- C3-Si2-C5: 106.9
- C4-Si2-C5: 110.5
- Si2-C5-O6: 104.6
- Si2-C5-C7: 111.4
- O6-C5-C7: 110.6
- C5-C7-C8: 129.2
- C7-C8-C9: 124.1
- C8-C9-O10: 122.7
- C8-C9-C11: 118.3
- O10-C9-C11: 119.0